# Isomers, calculated (isolated molecules, 298.15 K)

## C10H17NOS (±1 kJ/mol)

isomer: enthalpy above the lowest of these (kJ/mol)
- C=C[C@@H]1CCCC[C@@H](C(N)=O)SC1: 5
- C=C[C@@H]1CCCC[C@H](C(N)=O)SC1: 0

## C8H18OSi2 (±2 kJ/mol)

- C=CO[C@@H]([SiH3])/C=C/[Si](C)(C)C: 22
- C=CO[C@@H](/C=C/[SiH3])[Si](C)(C)C: 15
- C=C([SiH3])CO/C=C/[Si](C)(C)C: 4
- C=C(CO/C=C/[SiH3])[Si](C)(C)C: 0

## C15H18BrFN4O2 (±1.4 kJ/mol)

- CCO[C@@H]1CNc2c(C[C@@H](F)c3cnncn3)coc2C[C@@H]1Br: 8
- CCO[C@@H]1CNc2c(C[C@@H](F)c3cnncn3)coc2C[C@H]1Br: 6
- CCO[C@@H]1CNc2c(C[C@H](F)c3cnncn3)coc2C[C@@H]1Br: 3
- CCO[C@@H]1CNc2c(C[C@H](F)c3cnncn3)coc2C[C@H]1Br: 0